## Computed vibrations (isolated molecules, harmonic)

### C#C[C@H](Cl)CC, C5H7Cl

Frequencies (harmonic, cm-1): 108, 149, 196, 231, 253, 365, 464, 525, 652, 666, 744, 801, 896, 963, 1065, 1126, 1138, 1247, 1282, 1355, 1374, 1420, 1496, 1507, 1516, 2178, 3043, 3061, 3088, 3106, 3124, 3132, 3464
Zero-point energy: 65.4 kcal/mol
Entropy at 298.15 K (vibrations below 60 cm^-1 counted as 60): 349.6 J/(mol K)
Rotational constants (GHz): 3.314, 2.301, 1.433

### Fc1cocc1Cl, C4H2ClFO

Frequencies (harmonic, cm-1): 193, 221, 339, 428, 537, 601, 630, 686, 746, 792, 875, 1063, 1124, 1209, 1240, 1320, 1425, 1580, 1666, 3300, 3310
Zero-point energy: 33.3 kcal/mol
Entropy at 298.15 K (vibrations below 60 cm^-1 counted as 60): 322.5 J/(mol K)
Rotational constants (GHz): 3.569, 2.021, 1.290

### N#Cc1cnccc1C=O, C7H4N2O

Frequencies (harmonic, cm-1): 100, 129, 132, 213, 226, 358, 408, 464, 482, 571, 581, 663, 743, 792, 848, 863, 960, 1008, 1022, 1062, 1165, 1200, 1251, 1258, 1322, 1423, 1437, 1516, 1603, 1631, 1760, 2280, 2990, 3190, 3193, 3219
Zero-point energy: 60.1 kcal/mol
Entropy at 298.15 K (vibrations below 60 cm^-1 counted as 60): 374.8 J/(mol K)
Rotational constants (GHz): 1.640, 1.513, 0.787

### C=CCN(OC)C(=O)O, C5H9NO3

Frequencies (harmonic, cm-1): 62, 74, 100, 117, 156, 195, 267, 316, 385, 422, 449, 553, 554, 601, 675, 784, 810, 921, 950, 960, 1018, 1054, 1107, 1160, 1179, 1188, 1228, 1248, 1314, 1316, 1374, 1460, 1465, 1473, 1487, 1493, 1514, 1700, 1793, 3041, 3041, 3123, 3126, 3146, 3154, 3163, 3240, 3806
Zero-point energy: 91.1 kcal/mol
Entropy at 298.15 K (vibrations below 60 cm^-1 counted as 60): 411.9 J/(mol K)
Rotational constants (GHz): 2.602, 1.180, 0.868